## Calculated electron affinities of radicals (isolated molecules, 298.15 K, machine-learned potential, ±0.6 kcal/mol)

| radical | anion | electron affinity (kcal/mol) |
| --- | --- | --- |
| [O]C(=O)c1coc(Cc2ccccc2)n1 | O=C([O-])c1coc(Cc2ccccc2)n1 | 84.3 |